Calculated interaction energies (gas phase, molecules kept rigid in the shapes that they have in contact, zero with the same shapes far apart, ±0.4 kJ/mol)

F/C=C/CCl and c1cnc[nH]1, Cl···N

distance (Å)  energy (kJ/mol)
2.97          -16.7
3.17          -26.2
3.37          -28.4
3.57          -27.1
3.77          -24.3
4.07          -19.5
4.37          -15.2
4.87          -9.7
5.37          -6.2
6.37          -2.4
7.37          -1.1
9.37          -0.3

C[NH3+] and O=CC=O, H···O

distance (Å)  energy (kJ/mol)
1.41          -72.6
1.61          -98.1
1.81          -103.8
2.01          -100.7
2.21          -94.0
2.51          -82.3
2.81          -71.3
3.31          -56.0
3.81          -44.7
4.81          -29.9
5.81          -21.1
7.81          -12.1

BrC1=CCC1 and S, Br···S

distance (Å)  energy (kJ/mol)
3.70          -8.5
3.90          -12.8
4.10          -13.9
4.30          -13.3
4.50          -12.0
4.80          -9.7
5.10          -7.6
5.60          -4.9
6.10          -3.1
7.10          -1.3
8.10          -0.6
10.10         -0.2

NC(=O)NS and Fc1ccccc1, O···H

distance (Å)  energy (kJ/mol)
1.85          -7.2
2.05          -20.5
2.25          -23.3
2.45          -21.8
2.65          -18.9
2.95          -14.4
3.25          -10.7
3.75          -6.6
4.25          -4.2
5.25          -2.0
6.25          -1.1
8.25          -0.4

C=CCCC and CN(C)C, C···N

distance (Å)  energy (kJ/mol)
3.15          -6.4
3.35          -12.0
3.55          -13.3
3.75          -12.6
3.95          -11.0
4.25          -8.6
4.55          -6.4
5.05          -3.9
5.55          -2.4
6.55          -1.0
7.55          -0.5
9.55          -0.1

Clc1ccccc1 and ClCl, C···Cl

distance (Å)  energy (kJ/mol)
2.73          -4.6
2.93          -10.8
3.13          -12.2
3.33          -11.5
3.53          -10.0
3.83          -7.6
4.13          -5.6
4.63          -3.4
5.13          -2.0
6.13          -0.7
7.13          -0.3
9.13          -0.1